Conformers, computed (isolated molecules, atoms numbered as in the SMILES, hydrogens last, ±0.004 eV)

CC(=O)CC(=O)OC[C@@H]1CO1

conformer  shape                                                                                        relative energy (eV)
1          C1-C2-C4-C5 77°; C2-C4-C5-O6 -95°; C4-C5-O7-C8 -162°; C5-O7-C8-C9 87°; O7-C8-C9-C10 30°      0.000
2          C1-C2-C4-C5 -179°; C2-C4-C5-O6 -98°; C4-C5-O7-C8 -172°; C5-O7-C8-C9 81°; O7-C8-C9-C10 -103°  0.043
3          C1-C2-C4-C5 -42°; C2-C4-C5-O6 106°; C4-C5-O7-C8 171°; C5-O7-C8-C9 -113°; O7-C8-C9-C10 142°   0.061
4          C1-C2-C4-C5 73°; C2-C4-C5-O6 -8°; C4-C5-O7-C8 -179°; C5-O7-C8-C9 85°; O7-C8-C9-C10 -102°     0.067
5          C1-C2-C4-C5 66°; C2-C4-C5-O6 0°; C4-C5-O7-C8 -180°; C5-O7-C8-C9 -180°; O7-C8-C9-C10 149°     0.069

CC(=O)CC(=O)OCCCl

conformer  shape                                                                                        relative energy (eV)
1          C1-C2-C4-C5 -179°; C2-C4-C5-O6 96°; C4-C5-O7-C8 172°; C5-O7-C8-C9 -80°; O7-C8-C9-Cl10 -175°  0.000
2          C1-C2-C4-C5 -33°; C2-C4-C5-O6 106°; C4-C5-O7-C8 179°; C5-O7-C8-C9 -77°; O7-C8-C9-Cl10 -62°   0.014
3          C1-C2-C4-C5 -70°; C2-C4-C5-O6 2°; C4-C5-O7-C8 -179°; C5-O7-C8-C9 76°; O7-C8-C9-Cl10 59°      0.034
4          C1-C2-C4-C5 -73°; C2-C4-C5-O6 11°; C4-C5-O7-C8 -178°; C5-O7-C8-C9 -82°; O7-C8-C9-Cl10 -176°  0.036
5          C1-C2-C4-C5 68°; C2-C4-C5-O6 -3°; C4-C5-O7-C8 180°; C5-O7-C8-C9 -176°; O7-C8-C9-Cl10 68°     0.048